Reaction enthalpies from bond strengths (calculated, gas phase, 298.15 K, bond dissociation enthalpies in kcal/mol, from a machine-learned potential, ±0.5 kcal/mol):

CSCCC(C)C#N + C (methane) -> CC (ethane) + CSCCCC#N; broken C-C in CSCCC(C)C#N 83.1, C-H in C (methane) 104.7; formed C-C in CC (ethane) 90.0, C-H in CSCCCC#N 93.8; ΔH 187.8 - 183.8 = 4.0 kcal/mol

NCOc1nn[nH]n1 + O (water) -> NCOO + c1nn[nH]n1; broken O-C in NCOc1nn[nH]n1 113.6, O-H in O (water) 118.6; formed O-O in NCOO 45.0, C-H in c1nn[nH]n1 121.9; ΔH 232.2 - 166.9 = 65.3 kcal/mol

CC1COC(CN)C1 + C (methane) -> CCN (ethylamine) + CC1CCOC1; broken C-C in CC1COC(CN)C1 79.6, C-H in C (methane) 104.7; formed C-C in CCN (ethylamine) 82.5, C-H in CC1CCOC1 93.3; ΔH 184.3 - 175.8 = 8.5 kcal/mol